Reaction enthalpies from bond strengths, calculated (gas phase, 298.15 K, bond dissociation enthalpies in kcal/mol, ±0.5 kcal/mol)

Cc1cccc(N(C)C)n1 + hydrogen peroxide, OO → water, O + CN(C)c1cccc(CO)n1: ΔH -62.4 kcal/mol
  broken: H-C in Cc1cccc(N(C)C)n1 90.8, O-O in hydrogen peroxide, OO 50.1
  formed: H-O in water, O 118.6, C-O in CN(C)c1cccc(CO)n1 84.7